## Bond lengths and angles, calculated (gas phase, atoms numbered as in the SMILES, hydrogens last)

### FC/C=C\C=C/C1CCC1

| bond | length (Å) |
| --- | --- |
| F1-C2 | 1.394 |
| C2-C3 | 1.488 |
| C3=C4 | 1.343 |
| C4-C5 | 1.453 |
| C5=C6 | 1.345 |
| C6-C7 | 1.484 |
| C7-C8 | 1.552 |
| C8-C9 | 1.543 |
| C9-C10 | 1.543 |
| C10-C7 | 1.552 |
| C2-H11 | 1.087 |
| C2-H12 | 1.091 |
| C3-H13 | 1.083 |
| C4-H14 | 1.082 |
| C5-H15 | 1.082 |
| C6-H16 | 1.086 |
| C7-H17 | 1.089 |
| C8-H18 | 1.090 |
| C8-H19 | 1.088 |
| C9-H20 | 1.087 |
| C9-H21 | 1.089 |
| C10-H22 | 1.088 |
| C10-H23 | 1.090 |

| angle | value (degrees) |
| --- | --- |
| F1-C2-C3 | 109.4 |
| C2-C3-C4 | 126.4 |
| C3-C4-C5 | 126.4 |
| C4-C5-C6 | 125.2 |
| C5-C6-C7 | 127.9 |
| C6-C7-C8 | 118.2 |
| C6-C7-C10 | 118.1 |
| C8-C7-C10 | 87.3 |
| C7-C8-C9 | 88.5 |
| C8-C9-C10 | 88.0 |
| C9-C10-C7 | 88.5 |

### FC/C=C\C=C\C1CCC1

| bond | length (Å) |
| --- | --- |
| F1-C2 | 1.393 |
| C2-C3 | 1.488 |
| C3=C4 | 1.342 |
| C4-C5 | 1.453 |
| C5=C6 | 1.341 |
| C6-C7 | 1.482 |
| C7-C8 | 1.552 |
| C8-C9 | 1.543 |
| C9-C10 | 1.543 |
| C10-C7 | 1.551 |
| C2-H11 | 1.091 |
| C2-H12 | 1.087 |
| C3-H13 | 1.083 |
| C4-H14 | 1.084 |
| C5-H15 | 1.084 |
| C6-H16 | 1.088 |
| C7-H17 | 1.092 |
| C8-H18 | 1.087 |
| C8-H19 | 1.090 |
| C9-H20 | 1.087 |
| C9-H21 | 1.089 |
| C10-H22 | 1.088 |
| C10-H23 | 1.090 |

| angle | value (degrees) |
| --- | --- |
| F1-C2-C3 | 109.4 |
| C2-C3-C4 | 126.0 |
| C3-C4-C5 | 126.8 |
| C4-C5-C6 | 122.8 |
| C5-C6-C7 | 124.8 |
| C6-C7-C8 | 118.9 |
| C6-C7-C10 | 118.9 |
| C8-C7-C10 | 87.3 |
| C7-C8-C9 | 88.4 |
| C8-C9-C10 | 87.9 |
| C9-C10-C7 | 88.4 |

### C=C/C=C(/CC#N)C(=O)C1CC1

| bond | length (Å) |
| --- | --- |
| C1=C2 | 1.339 |
| C2-C3 | 1.454 |
| C3=C4 | 1.346 |
| C4-C5 | 1.513 |
| C5-C6 | 1.459 |
| C6#N7 | 1.156 |
| C4-C8 | 1.493 |
| C8=O9 | 1.220 |
| C8-C10 | 1.483 |
| C10-C11 | 1.511 |
| C11-C12 | 1.485 |
| C12-C10 | 1.519 |
| C1-H13 | 1.080 |
| C1-H14 | 1.082 |
| C2-H15 | 1.081 |
| C3-H16 | 1.086 |
| C5-H17 | 1.091 |
| C5-H18 | 1.090 |
| C10-H19 | 1.078 |
| C11-H20 | 1.078 |
| C11-H21 | 1.079 |
| C12-H22 | 1.079 |
| C12-H23 | 1.079 |

| angle | value (degrees) |
| --- | --- |
| C1-C2-C3 | 121.4 |
| C2-C3-C4 | 127.8 |
| C3-C4-C5 | 122.6 |
| C3-C4-C8 | 125.4 |
| C5-C4-C8 | 111.9 |
| C4-C5-C6 | 113.6 |
| C5-C6-N7 | 178.7 |
| C4-C8-O9 | 119.0 |
| C4-C8-C10 | 119.8 |
| O9-C8-C10 | 121.1 |
| C8-C10-C11 | 116.4 |
| C8-C10-C12 | 116.5 |
| C11-C10-C12 | 58.7 |
| C10-C11-C12 | 60.9 |

### C=C/C=C(\CC#N)C(=O)C1CC1

| bond | length (Å) |
| --- | --- |
| C1=C2 | 1.340 |
| C2-C3 | 1.450 |
| C3=C4 | 1.348 |
| C4-C5 | 1.513 |
| C5-C6 | 1.463 |
| C6#N7 | 1.156 |
| C4-C8 | 1.490 |
| C8=O9 | 1.221 |
| C8-C10 | 1.484 |
| C10-C11 | 1.513 |
| C11-C12 | 1.485 |
| C12-C10 | 1.517 |
| C1-H13 | 1.082 |
| C1-H14 | 1.079 |
| C2-H15 | 1.082 |
| C3-H16 | 1.082 |
| C5-H17 | 1.088 |
| C5-H18 | 1.090 |
| C10-H19 | 1.077 |
| C11-H20 | 1.079 |
| C11-H21 | 1.078 |
| C12-H22 | 1.079 |
| C12-H23 | 1.079 |

| angle | value (degrees) |
| --- | --- |
| C1-C2-C3 | 122.0 |
| C2-C3-C4 | 125.3 |
| C3-C4-C5 | 122.5 |
| C3-C4-C8 | 122.3 |
| C5-C4-C8 | 115.1 |
| C4-C5-C6 | 112.2 |
| C5-C6-N7 | 178.8 |
| C4-C8-O9 | 119.5 |
| C4-C8-C10 | 120.2 |
| O9-C8-C10 | 120.3 |
| C8-C10-C11 | 116.0 |
| C8-C10-C12 | 116.2 |
| C11-C10-C12 | 58.7 |
| C10-C11-C12 | 60.8 |